Geometry and vibrations, computed (gas phase, Å, at the energy minimum):

C[C@H](c1cnccn1)[C@]12CCNC[C@H]1CCC[C@@H]2S(C)(=O)=O, C16H25N3O2S:

Harmonic vibrations (cm^-1): 46, 62, 76, 82, 102, 125, 151, 184, 186, 198, 210, 212, 231, 245, 255, 270, 290, 304, 319, 347, 354, 385, 404, 418, 431, 434, 460, 486, 512, 530, 555, 573, 600, 609, 628, 667, 696, 756, 776, 786, 806, 816, 841, 857, 866, 884, 910, 932, 948, 957, 966, 968, 982, 988, 1002, 1006, 1028, 1034, 1046, 1049, 1075, 1081, 1088, 1109, 1112, 1128, 1162, 1175, 1179, 1190, 1195, 1201, 1208, 1217, 1237, 1265, 1273, 1295, 1302, 1308, 1316, 1327, 1344, 1349, 1358, 1362, 1367, 1370, 1377, 1383, 1389, 1395, 1400, 1419, 1432, 1440, 1463, 1464, 1483, 1488, 1498, 1504, 1506, 1508, 1513, 1517, 1518, 1522, 1581, 1625, 2939, 2944, 3027, 3038, 3045, 3051, 3057, 3058, 3061, 3069, 3072, 3074, 3084, 3087, 3099, 3108, 3121, 3131, 3154, 3165, 3174, 3174, 3189, 3194, 3534
Zero-point energy: 11.066 eV
Entropy at 298.15 K (vibrations below 60 cm^-1 counted as 60): 593.5 J/(mol K)
Rotational constants (GHz): 0.411, 0.251, 0.227

47
C16H25N3O2S
C -2.354 0.651 1.681
C -0.891 0.374 1.311
C -0.079 1.609 1.622
C -0.305 2.852 1.024
N 0.386 3.943 1.345
C 1.326 3.785 2.276
C 1.547 2.562 2.893
N 0.844 1.475 2.582
C -0.701 -0.248 -0.112
C -1.539 0.499 -1.166
C -1.597 -0.208 -2.509
N -2.187 -1.527 -2.319
C -1.363 -2.350 -1.450
C -1.239 -1.719 -0.061
C -0.435 -2.632 0.870
C 1.062 -2.620 0.576
C 1.608 -1.198 0.503
C 0.799 -0.386 -0.513
S 1.760 1.072 -1.001
C 2.902 0.359 -2.157
O 0.945 1.989 -1.750
O 2.536 1.557 0.104
H -2.998 -0.208 1.502
H -2.760 1.497 1.130
H -2.407 0.894 2.742
H -0.517 -0.355 2.028
H -1.069 2.973 0.268
H 1.907 4.656 2.545
H 2.303 2.455 3.659
H -1.176 1.512 -1.305
H -2.565 0.544 -0.801
H -2.231 0.363 -3.186
H -0.597 -0.252 -2.968
H -2.313 -1.987 -3.210
H -1.843 -3.323 -1.334
H -0.367 -2.540 -1.880
H -2.261 -1.660 0.316
H -0.822 -3.650 0.782
H -0.596 -2.339 1.908
H 1.260 -3.125 -0.373
H 1.596 -3.181 1.344
H 2.659 -1.224 0.214
H 1.572 -0.704 1.474
H 0.806 -0.933 -1.460
H 2.360 -0.000 -3.028
H 3.561 1.179 -2.434
H 3.473 -0.434 -1.684

C[C@H](c1cnccn1)[C@]12CCNC[C@@H]1CCC[C@@H]2S(C)(=O)=O, C16H25N3O2S:

Harmonic vibrations (cm^-1): 37, 66, 77, 81, 93, 142, 153, 179, 184, 194, 203, 229, 233, 237, 248, 268, 299, 310, 336, 337, 353, 376, 408, 419, 424, 436, 465, 487, 506, 517, 538, 547, 578, 592, 619, 674, 704, 749, 778, 796, 803, 822, 839, 861, 874, 893, 916, 920, 955, 967, 976, 979, 986, 999, 1006, 1014, 1033, 1037, 1047, 1059, 1072, 1081, 1098, 1122, 1131, 1135, 1159, 1172, 1173, 1185, 1190, 1196, 1201, 1222, 1233, 1264, 1266, 1270, 1298, 1315, 1321, 1324, 1333, 1349, 1356, 1361, 1364, 1370, 1379, 1388, 1393, 1397, 1409, 1426, 1434, 1439, 1462, 1464, 1488, 1493, 1494, 1497, 1509, 1510, 1515, 1523, 1526, 1533, 1576, 1622, 2963, 2975, 2995, 3007, 3017, 3036, 3042, 3053, 3062, 3064, 3069, 3073, 3079, 3101, 3125, 3129, 3140, 3155, 3166, 3168, 3172, 3184, 3191, 3195, 3534
Zero-point energy: 11.071 eV
Entropy at 298.15 K (vibrations below 60 cm^-1 counted as 60): 594.2 J/(mol K)
Rotational constants (GHz): 0.334, 0.276, 0.209

47
C16H25N3O2S
C 0.114 1.559 -2.054
C 0.700 0.576 -1.029
C 0.820 -0.787 -1.680
C -0.209 -1.372 -2.431
N -0.072 -2.543 -3.051
C 1.121 -3.133 -2.940
C 2.159 -2.547 -2.233
N 2.019 -1.377 -1.607
C 0.118 0.688 0.426
C 0.271 2.161 0.886
C 1.724 2.607 0.974
N 2.462 1.749 1.893
C 2.406 0.338 1.520
C 0.952 -0.111 1.481
C 0.795 -1.627 1.448
C -0.663 -2.001 1.661
C -1.558 -1.301 0.646
C -1.348 0.218 0.681
S -2.666 1.001 -0.269
C -4.091 0.765 0.758
O -2.454 2.419 -0.344
O -2.885 0.259 -1.482
H 0.167 2.586 -1.704
H -0.920 1.346 -2.307
H 0.701 1.488 -2.970
H 1.742 0.863 -0.907
H -1.170 -0.884 -2.522
H 1.250 -4.085 -3.437
H 3.129 -3.022 -2.172
H -0.288 2.838 0.250
H -0.161 2.240 1.888
H 1.752 3.625 1.365
H 2.169 2.642 -0.030
H 3.425 2.052 1.949
H 2.918 -0.234 2.296
H 2.903 0.109 0.569
H 0.538 0.209 2.447
H 1.407 -2.053 2.247
H 1.163 -2.049 0.515
H -0.806 -3.080 1.586
H -0.965 -1.707 2.671
H -2.601 -1.536 0.857
H -1.358 -1.677 -0.353
H -1.573 0.568 1.697
H -4.325 -0.289 0.859
H -3.922 1.236 1.722
H -4.891 1.277 0.228

C[C@H](c1cnccn1)[C@@]12CCNC[C@H]1CCC[C@@H]2S(C)(=O)=O, C16H25N3O2S:

Harmonic vibrations (cm^-1): 33, 50, 66, 81, 97, 130, 144, 166, 182, 196, 206, 211, 229, 232, 251, 267, 290, 302, 323, 336, 364, 371, 399, 420, 425, 448, 461, 485, 512, 519, 543, 552, 602, 613, 627, 671, 683, 758, 779, 795, 802, 811, 839, 858, 867, 894, 917, 932, 939, 958, 968, 975, 981, 988, 1007, 1015, 1033, 1042, 1053, 1073, 1082, 1098, 1103, 1117, 1126, 1139, 1149, 1169, 1178, 1184, 1192, 1198, 1204, 1223, 1246, 1260, 1268, 1284, 1295, 1310, 1314, 1327, 1343, 1347, 1357, 1359, 1366, 1371, 1379, 1382, 1382, 1396, 1416, 1416, 1435, 1440, 1462, 1468, 1488, 1490, 1496, 1505, 1508, 1508, 1513, 1517, 1523, 1530, 1578, 1626, 2940, 2948, 3022, 3040, 3047, 3050, 3057, 3060, 3063, 3063, 3064, 3079, 3082, 3086, 3100, 3109, 3127, 3134, 3156, 3161, 3167, 3171, 3185, 3193, 3535
Zero-point energy: 11.064 eV
Entropy at 298.15 K (vibrations below 60 cm^-1 counted as 60): 598.3 J/(mol K)
Rotational constants (GHz): 0.358, 0.269, 0.220

47
C16H25N3O2S
C 1.803 -0.437 -1.583
C 0.624 0.447 -1.180
C 1.149 1.697 -0.509
C 0.625 2.957 -0.813
N 1.054 4.079 -0.244
C 2.032 3.937 0.652
C 2.582 2.698 0.943
N 2.154 1.576 0.363
C -0.500 -0.242 -0.330
C -1.731 0.702 -0.288
C -2.400 0.885 -1.647
N -2.788 -0.398 -2.217
C -1.655 -1.303 -2.339
C -1.068 -1.548 -0.957
C -0.198 -2.806 -0.923
C 0.548 -2.955 0.409
C -0.072 -2.069 1.482
C 0.080 -0.595 1.089
S -0.526 0.423 2.446
C 0.634 0.092 3.746
O -0.366 1.816 2.128
O -1.812 -0.063 2.865
H 2.561 0.174 -2.072
H 1.495 -1.209 -2.282
H 2.280 -0.904 -0.724
H 0.150 0.782 -2.102
H -0.166 3.056 -1.547
H 2.394 4.834 1.137
H 3.392 2.605 1.655
H -1.461 1.680 0.103
H -2.466 0.280 0.399
H -3.298 1.485 -1.507
H -1.742 1.454 -2.320
H -3.226 -0.259 -3.117
H -0.874 -0.935 -3.024
H -2.013 -2.251 -2.743
H -1.937 -1.772 -0.331
H -0.876 -3.652 -1.057
H 0.496 -2.842 -1.760
H 1.597 -2.679 0.293
H 0.536 -3.994 0.738
H 0.431 -2.250 2.431
H -1.124 -2.311 1.633
H 1.146 -0.353 1.085
H 1.637 0.312 3.389
H 0.542 -0.930 4.096
H 0.357 0.787 4.536